**Computed reaction energies (gas phase, 298.15 K, ±0.6 kcal/mol)**

reaction: type; reaction enthalpy (kcal/mol)
- N#CCN1C=CCC1 + water (O) = N#CCN1CCC(O)C1: addition of water to the C=C bond; -7.0
- N#CCN1C=CCC1 + chlorine (ClCl) = N#CC(Cl)N1C=CCC1 + hydrogen chloride (Cl): chlorination of a saturated carbon; -28.4
- N#CN1C=CCC1 + hydrogen chloride (Cl) = N#CN1CCCC1Cl: addition of hydrogen chloride to the C=C bond; -15.3
- N#CN1C=CCC1 + water (O) = N#CN1CCC(O)C1: addition of water to the C=C bond; -8.2
- NC(=O)N1C=CCC1 + hydrogen chloride (Cl) = NC(=O)N1CCCC1Cl: addition of hydrogen chloride to the C=C bond; -17.7
- NC(=O)N1C=CCC1 + hydrogen ([H][H]) = NC(=O)N1CCCC1: hydrogenation of the C=C bond; -26.4
- O=C(O)CN1C=CCC1 + hydrogen chloride (Cl) = O=C(O)CN1CCCC1Cl: addition of hydrogen chloride to the C=C bond; -17.6
- O=C(O)CN1C=CCC1 + hydrogen ([H][H]) = O=C(O)CN1CCCC1: hydrogenation of the C=C bond; -25.6
- O=C(O)N1C=CCC1 + hydrogen ([H][H]) = O=C(O)N1CCCC1: hydrogenation of the C=C bond; -26.7
- O=C(O)N1C=CCC1 + hydrogen bromide (Br) = O=C(O)N1CCCC1Br: addition of hydrogen bromide to the C=C bond; -17.3
- O=CN1C=CCC1 + hydrogen chloride (Cl) = O=CN1CCCC1Cl: addition of hydrogen chloride to the C=C bond; -14.9
- O=CN1C=CCC1 + water (O) = O=CN1CCCC1O: addition of water to the C=C bond; -13.8
- OB(O)N1C=CCC1 + chlorine (ClCl) = OB(O)N1C=CC(Cl)C1 + hydrogen chloride (Cl): chlorination of a saturated carbon; -32.0
- OB(O)N1C=CCC1 + hydrogen bromide (Br) = OB(O)N1CCC(Br)C1: addition of hydrogen bromide to the C=C bond; -13.3
- OCCN1C=CCC1 + chlorine (ClCl) = OCCN1C=CCC1Cl + hydrogen chloride (Cl): chlorination of a saturated carbon; -34.6
- OCCN1C=CCC1 + hydrogen bromide (Br) = OCCN1CCC(Br)C1: addition of hydrogen bromide to the C=C bond; -13.2
- ON1C=CCC1 + bromine (BrBr) = ON1CCC(Br)C1Br: addition of bromine to the C=C bond; -27.4
- ON1C=CCC1 + hydrogen bromide (Br) = ON1CCC(Br)C1: addition of hydrogen bromide to the C=C bond; -14.5
- SN1C=CCC1 + bromine (BrBr) = SN1CCC(Br)C1Br: addition of bromine to the C=C bond; -28.7
- SN1C=CCC1 + hydrogen chloride (Cl) = SN1CCCC1Cl: addition of hydrogen chloride to the C=C bond; -17.1
- C#CC1COC1=O + chlorine (ClCl) = C#CC1(Cl)COC1=O + hydrogen chloride (Cl): chlorination of a saturated carbon; -23.6
- C#CC1COC1=O + chlorine (ClCl) = C#CC1C(=O)OC1Cl + hydrogen chloride (Cl): chlorination of a saturated carbon; -29.2
- C#CCC1COC1=O + methane (C) = acetylene (C#C) + CCC1COC1=O: exchange of groups with methane; 6.1
- C#CCC1COC1=O + methane (C) = propyne (C#CC) + CC1COC1=O: exchange of groups with methane; 1.2